# Conformers, computed (isolated molecules, atoms numbered as in the SMILES, hydrogens last, from a machine-learned potential, ±0.1 kcal/mol)

## CN(C)[C@@H](CC(C)(C)C)C(=O)NCC(F)(F)F

| conformer | shape | relative energy (kcal/mol) |
| --- | --- | --- |
| 1 | C1-N2-C4-C5 -55°; N2-C4-C5-C6 -133°; C4-C5-C6-C7 66°; N2-C4-C10-O11 -147°; C4-C10-N12-C13 -176° | 0.00 |
| 2 | C1-N2-C4-C5 50°; N2-C4-C5-C6 175°; C4-C5-C6-C7 165°; N2-C4-C10-O11 138°; C4-C10-N12-C13 177° | 0.95 |
| 3 | C1-N2-C4-C5 169°; N2-C4-C5-C6 -152°; C4-C5-C6-C7 66°; N2-C4-C10-O11 -80°; C4-C10-N12-C13 -179° | 2.90 |
| 4 | C1-N2-C4-C5 170°; N2-C4-C5-C6 -60°; C4-C5-C6-C7 -162°; N2-C4-C10-O11 -71°; C4-C10-N12-C13 -175° | 3.49 |
| 5 | C1-N2-C4-C5 171°; N2-C4-C5-C6 -61°; C4-C5-C6-C7 -163°; N2-C4-C10-O11 -66°; C4-C10-N12-C13 175° | 3.76 |

## CN(C)[C@@H](CF)C(=O)NCC=O

| conformer | shape | relative energy (kcal/mol) |
| --- | --- | --- |
| 1 | C1-N2-C4-C5 -44°; N2-C4-C5-F6 -58°; N2-C4-C7-O8 -161°; C4-C7-N9-C10 180°; C7-N9-C10-C11 169° | 0.00 |
| 2 | C1-N2-C4-C5 -45°; N2-C4-C5-F6 -58°; N2-C4-C7-O8 -156°; C4-C7-N9-C10 -171°; C7-N9-C10-C11 108°; hydrogen bond N9-H···N2 2.13 Å | 0.08 |
| 3 | C1-N2-C4-C5 45°; N2-C4-C5-F6 -78°; N2-C4-C7-O8 160°; C4-C7-N9-C10 -163°; C7-N9-C10-C11 78° | 1.36 |
| 4 | C1-N2-C4-C5 84°; N2-C4-C5-F6 -58°; N2-C4-C7-O8 -160°; C4-C7-N9-C10 180°; C7-N9-C10-C11 -70° | 1.72 |
| 5 | C1-N2-C4-C5 167°; N2-C4-C5-F6 -78°; N2-C4-C7-O8 155°; C4-C7-N9-C10 -180°; C7-N9-C10-C11 -87° | 2.52 |